Bond strengths, calculated (gas phase, 298.15 K, some bonds left out, ±0.5 kcal/mol):

CSN1CCN(F)CC1

bond: radicals formed | bond dissociation enthalpy (kcal/mol)
- C-S: [CH3] + FN1CCN([S])CC1 | 59.0
- N-S: C[S] + FN1CC[N]CC1 | 61.9
- F-N: CSN1CC[N]CC1 + [F] | 72.0
- C-H: [CH2]SN1CCN(F)CC1 + [H] | 94.3
- C-H: CSN1[CH]CN(F)CC1 + [H] | 93.8

c1occ2c1CCS2

- C-H: [c]1occ2c1CCS2 + [H] | 119.4
- C-H: [c]1occ2c1SCC2 + [H] | 120.6
- C-H: [CH]1CSc2cocc21 + [H] | 87.3
- C-H: [CH]1Cc2cocc2S1 + [H] | 91.6

NCN1CCC(Br)CC1

- C-N: [NH2] + [CH2]N1CCC(Br)CC1 | 80.4
- C-N: [CH2]N + BrC1CC[N]CC1 | 76.8
- C-Br: NCN1CC[CH]CC1 + [Br] | 71.8
- N-H: [NH]CN1CCC(Br)CC1 + [H] | 100.0
- C-H: N[CH]N1CCC(Br)CC1 + [H] | 91.9
- C-H: NCN1[CH]CC(Br)CC1 + [H] | 92.5
- C-H: NCN1C[CH]C(Br)CC1 + [H] | 101.3
- C-H: NCN1CC[C](Br)CC1 + [H] | 97.5

C=C(C)C(CC(=O)OC)OC(C)=O

- C-C: C=[C]C(CC(=O)OC)OC(C)=O + [CH3] | 101.0
- C-C: C=[C]C + COC(=O)C[CH]OC(C)=O | 97.8
- C-C: C=C(C)[CH]OC(C)=O + [CH2]C(=O)OC | 71.9
- C-C: [CH2]C(OC(C)=O)C(=C)C + CO[C]=O | 94.7
- C-O: C=C(C)C(C[C]=O)OC(C)=O + C[O] | 100.7
- C-O: C=C(C)C(CC([O])=O)OC(C)=O + [CH3] | 88.1
- C-O: C=C(C)[CH]CC(=O)OC + CC([O])=O | 76.3
- C-O: C=C(C)C([O])CC(=O)OC + C[C]=O | 100.3
- C-C: C=C(C)C(CC(=O)OC)O[C]=O + [CH3] | 94.3
- C-H: [CH]=C(C)C(CC(=O)OC)OC(C)=O + [H] | 112.7
- C-H: [CH2]C(=C)C(CC(=O)OC)OC(C)=O + [H] | 88.6
- C-H: C=C(C)[C](CC(=O)OC)OC(C)=O + [H] | 87.3
- C-H: C=C(C)C([CH]C(=O)OC)OC(C)=O + [H] | 97.3
- C-H: [CH2]OC(=O)CC(OC(C)=O)C(=C)C + [H] | 99.5
- C-H: [CH2]C(=O)OC(CC(=O)OC)C(=C)C + [H] | 98.8

COc1ncccc1-c1ccccc1

- C-O: [CH3] + [O]c1ncccc1-c1ccccc1 | 70.8
- C-O: C[O] + [c]1ncccc1-c1ccccc1 | 102.5
- C-C: COc1[c]cccn1 + [c]1ccccc1 | 118.5
- C-H: [CH2]Oc1ncccc1-c1ccccc1 + [H] | 98.4
- C-H: COc1n[c]ccc1-c1ccccc1 + [H] | 108.2
- C-H: COc1nc[c]cc1-c1ccccc1 + [H] | 114.4
- C-H: COc1ncc[c]c1-c1ccccc1 + [H] | 112.4
- C-H: COc1ncccc1-c1[c]cccc1 + [H] | 112.4
- C-H: COc1ncccc1-c1c[c]ccc1 + [H] | 112.5
- C-H: COc1ncccc1-c1cc[c]cc1 + [H] | 112.8

CP(C)C=CC=C[Si](C)(C)C

- C-P: [CH3] + C[P]C=CC=C[Si](C)(C)C | 67.8
- C-P: C[P]C + [CH]=CC=C[Si](C)(C)C | 86.1
- C-C: [CH]=CP(C)C + [CH]=C[Si](C)(C)C | 112.4
- C-Si: [CH]=CC=CP(C)C + C[Si](C)C | 103.2
- C-Si: C[Si](C)C=CC=CP(C)C + [CH3] | 90.5
- C-H: [CH2]P(C)C=CC=C[Si](C)(C)C + [H] | 97.7
- C-H: CP(C)[C]=CC=C[Si](C)(C)C + [H] | 102.4
- C-H: CP(C)C=[C]C=C[Si](C)(C)C + [H] | 99.1
- C-H: CP(C)C=C[C]=C[Si](C)(C)C + [H] | 97.3
- C-H: CP(C)C=CC=[C][Si](C)(C)C + [H] | 103.3
- C-H: [CH2][Si](C)(C)C=CC=CP(C)C + [H] | 101.3

O=[N+]([O-])c1ccc2ccc(Br)nc2c1

- C-Br: O=[N+]([O-])c1ccc2cc[c]nc2c1 + [Br] | 77.0
- C-H: O=[N+]([O-])c1[c]cc2ccc(Br)nc2c1 + [H] | 116.0
- C-H: O=[N+]([O-])c1c[c]c2ccc(Br)nc2c1 + [H] | 113.8
- C-H: O=[N+]([O-])c1ccc2[c]cc(Br)nc2c1 + [H] | 113.2
- C-H: O=[N+]([O-])c1ccc2c[c]c(Br)nc2c1 + [H] | 114.7
- C-H: O=[N+]([O-])c1[c]c2nc(Br)ccc2cc1 + [H] | 118.2
- C-N: O=[N+][O-] + Brc1ccc2cc[c]cc2n1 | 72.2

CCC(C)(C)C1(Cc2occc2SC)OC(F)(OC)CCC1O

- C-C: [CH3] + [CH2]C(C)(C)C1(Cc2occc2SC)OC(F)(OC)CCC1O | 86.3
- C-C: CC[C](C)C1(Cc2occc2SC)OC(F)(OC)CCC1O + [CH3] | 78.4
- C-C: CC[C](C)C + COC1(F)CCC(O)[C](Cc2occc2SC)O1 | 75.4
- C-C: CCC(C)(C)[C]1OC(F)(OC)CCC1O + [CH2]c1occc1SC | 63.0
- C-C: [CH2]C1(C(C)(C)CC)OC(F)(OC)CCC1O + CSc1[c]occ1 | 111.4
- C-S: CCC(C)(C)C1(Cc2[c]cco2)OC(F)(OC)CCC1O + C[S] | 94.0
- C-S: CCC(C)(C)C1(Cc2occc2[S])OC(F)(OC)CCC1O + [CH3] | 62.7
- C-F: CCC(C)(C)C1(Cc2occc2SC)O[C](OC)CCC1O + [F] | 120.8
- C-O: CCC(C)(C)C1(Cc2occc2SC)O[C](F)CCC1O + C[O] | 96.2
- C-O: CCC(C)(C)C1(Cc2occc2SC)OC([O])(F)CCC1O + [CH3] | 89.2
- C-H: [CH2]CC(C)(C)C1(Cc2occc2SC)OC(F)(OC)CCC1O + [H] | 101.0
- C-H: C[CH]C(C)(C)C1(Cc2occc2SC)OC(F)(OC)CCC1O + [H] | 96.0
- C-H: [CH2]C(C)(CC)C1(Cc2occc2SC)OC(F)(OC)CCC1O + [H] | 100.5
- C-H: CCC(C)(C)C1([CH]c2occc2SC)OC(F)(OC)CCC1O + [H] | 84.2
- C-H: CCC(C)(C)C1(Cc2o[c]cc2SC)OC(F)(OC)CCC1O + [H] | 119.1
- C-H: CCC(C)(C)C1(Cc2oc[c]c2SC)OC(F)(OC)CCC1O + [H] | 120.2
- C-H: [CH2]Sc1ccoc1CC1(C(C)(C)CC)OC(F)(OC)CCC1O + [H] | 93.6
- C-H: [CH2]OC1(F)CCC(O)C(Cc2occc2SC)(C(C)(C)CC)O1 + [H] | 99.6
- C-H: CCC(C)(C)C1(Cc2occc2SC)OC(F)(OC)[CH]CC1O + [H] | 99.8
- C-H: CCC(C)(C)C1(Cc2occc2SC)OC(F)(OC)C[CH]C1O + [H] | 97.4
- C-H: CCC(C)(C)C1(Cc2occc2SC)OC(F)(OC)CC[C]1O + [H] | 91.2
- O-H: CCC(C)(C)C1(Cc2occc2SC)OC(F)(OC)CCC1[O] + [H] | 103.2